Enthalpies of homolysis, calculated (gas phase, 298.15 K, from a machine-learned potential, ±0.5 kcal/mol)

**CSC(C=O)C=Cc1ccc(N)cc1**

bond: radicals formed | enthalpy of homolysis (kcal/mol)
- C-S: C[S] + Nc1ccc(C=C[CH]C=O)cc1 | 47.5
- C-C: CS[CH]C=Cc1ccc(N)cc1 + [CH]=O | 61.3
- C-H: CS[C](C=O)C=Cc1ccc(N)cc1 + [H] | 73.3
- C-S: [CH3] + Nc1ccc(C=CC([S])C=O)cc1 | 74.5
- C-C: CS[CH]C=O + [CH]=Cc1ccc(N)cc1 | 84.0
- N-H: CSC(C=O)C=Cc1ccc([NH])cc1 + [H] | 89.2
- C-H: CSC([C]=O)C=Cc1ccc(N)cc1 + [H] | 90.5
- C-H: [CH2]SC(C=O)C=Cc1ccc(N)cc1 + [H] | 94.7
- C-H: CSC(C=O)C=[C]c1ccc(N)cc1 + [H] | 103.9
- C-N: CSC(C=O)C=Cc1cc[c]cc1 + [NH2] | 105.0
- C-H: CSC([C]=Cc1ccc(N)cc1)C=O + [H] | 108.5
- C-H: CSC(C=O)C=Cc1[c]cc(N)cc1 + [H] | 112.8
- C-H: CSC(C=O)C=Cc1c[c]c(N)cc1 + [H] | 113.4
- C-C: [CH]=CC(C=O)SC + Nc1cc[c]cc1 | 118.6

**Cc1ccc2cc(S)oc2c1**

- S-H: Cc1ccc2cc([S])oc2c1 + [H] | 72.7
- C-H: [CH2]c1ccc2cc(S)oc2c1 + [H] | 88.6
- C-S: Cc1ccc2c[c]oc2c1 + [SH] | 94.6
- C-C: [CH3] + Sc1cc2cc[c]cc2o1 | 103.5
- C-H: Cc1[c]cc2cc(S)oc2c1 + [H] | 113.1
- C-H: Cc1c[c]c2cc(S)oc2c1 + [H] | 113.4
- C-H: Cc1[c]c2oc(S)cc2cc1 + [H] | 115.1
- C-H: Cc1ccc2[c]c(S)oc2c1 + [H] | 121.7

**CN(C)C1C(=O)OCC1C1CC1**

- C-N: C[N]C + O=C1[CH]C(C2CC2)CO1 | 73.9
- C-N: [CH3] + C[N]C1C(=O)OCC1C1CC1 | 77.0
- C-H: CN(C)[C]1C(=O)OCC1C1CC1 + [H] | 81.8
- C-H: CN(C)C1[C](C2CC2)COC1=O + [H] | 94.0
- C-H: [CH2]N(C)C1C(=O)OCC1C1CC1 + [H] | 94.4
- C-H: CN(C)C1C(=O)O[CH]C1C1CC1 + [H] | 97.3
- C-C: CN(C)C1[CH]COC1=O + [CH]1CC1 | 97.9
- C-H: CN(C)C1C(=O)OCC1[C]1CC1 + [H] | 106.0
- C-H: CN(C)C1C(=O)OCC1C1[CH]C1 + [H] | 108.5

**CC(=O)NC=CCC=O**

- C-C: [CH2]C=CNC(C)=O + [CH]=O | 68.5
- C-H: CC(=O)NC=C[CH]C=O + [H] | 73.9
- C-N: C[C]=O + [NH]C=CCC=O | 83.0
- C-C: [CH3] + O=[C]NC=CCC=O | 90.1
- C-H: CC(=O)NC=CC[C]=O + [H] | 90.5
- N-H: CC(=O)[N]C=CCC=O + [H] | 95.5
- C-C: [CH]=CNC(C)=O + [CH2]C=O | 97.0
- C-H: [CH2]C(=O)NC=CCC=O + [H] | 97.8
- C-H: CC(=O)NC=[C]CC=O + [H] | 111.4
- C-H: CC(=O)N[C]=CCC=O + [H] | 111.9
- C-N: CC([NH])=O + [CH]=CCC=O | 112.6

**COC(=O)CC=Cc1cccc(Br)c1**

- C-C: CO[C]=O + [CH2]C=Cc1cccc(Br)c1 | 74.2
- C-H: COC(=O)[CH]C=Cc1cccc(Br)c1 + [H] | 77.3
- C-Br: COC(=O)CC=Cc1c[c]ccc1 + [Br] | 82.1
- C-O: [CH3] + [O]C(=O)CC=Cc1cccc(Br)c1 | 88.0
- C-C: [CH2]C(=O)OC + [CH]=Cc1cccc(Br)c1 | 97.1
- C-H: [CH2]OC(=O)CC=Cc1cccc(Br)c1 + [H] | 99.6
- C-O: C[O] + O=[C]CC=Cc1cccc(Br)c1 | 100.3
- C-H: COC(=O)CC=[C]c1cccc(Br)c1 + [H] | 105.0
- C-H: COC(=O)C[C]=Cc1cccc(Br)c1 + [H] | 110.5
- C-H: COC(=O)CC=Cc1c[c]cc(Br)c1 + [H] | 112.7
- C-H: COC(=O)CC=Cc1[c]ccc(Br)c1 + [H] | 113.0
- C-H: COC(=O)CC=Cc1[c]c(Br)ccc1 + [H] | 113.6
- C-H: COC(=O)CC=Cc1cc[c]c(Br)c1 + [H] | 114.4
- C-C: [CH]=CCC(=O)OC + Brc1c[c]ccc1 | 117.0

**NCNS(=O)(=O)CO**

- C-S: NCN[S](=O)=O + [CH2]O | 71.2
- N-S: [NH]CN + O=[S](=O)CO | 75.3
- C-N: [NH2] + [CH2]NS(=O)(=O)CO | 85.2
- C-N: [CH2]N + [NH]S(=O)(=O)CO | 87.3
- C-H: NCNS(=O)(=O)[CH]O + [H] | 92.0
- C-H: N[CH]NS(=O)(=O)CO + [H] | 94.3
- C-O: [CH2]S(=O)(=O)NCN + [OH] | 97.8
- N-H: [NH]CNS(=O)(=O)CO + [H] | 101.3
- N-H: NC[N]S(=O)(=O)CO + [H] | 105.5
- O-H: NCNS(=O)(=O)C[O] + [H] | 108.8